Conformers, computed (isolated molecules, atoms numbered as in the SMILES, hydrogens last, ±0.1 kcal/mol):

FC(F)(F)O[C@@H]1CNN[C@H]1C(F)(F)F

| conformer | shape | energy above the lowest (kcal/mol) |
| --- | --- | --- |
| 1 | F1-C2-O5-C6 61°; C2-O5-C6-C7 -155°; N9-C10-C11-F12 58° | 0.00 |
| 2 | F1-C2-O5-C6 -58°; C2-O5-C6-C7 -153°; N9-C10-C11-F12 -54° | 0.70 |
| 3 | F1-C2-O5-C6 57°; C2-O5-C6-C7 -95°; N9-C10-C11-F12 58° | 4.74 |
| 4 | F1-C2-O5-C6 58°; C2-O5-C6-C7 -87°; N9-C10-C11-F12 60° | 5.23 |
| 5 | F1-C2-O5-C6 56°; C2-O5-C6-C7 -160°; N9-C10-C11-F12 -180° | 5.83 |

Cc1cc(C(C)(C)C)nc(S[C@@H]2CCC[C@@H]2C(C)C)n1

| conformer | shape | energy above the lowest (kcal/mol) |
| --- | --- | --- |
| 1 | C3-C4-C5-C6 -2°; N9-C10-S11-C12 -5°; C10-S11-C12-C13 -75°; C15-C16-C17-C18 -177° | 0.00 |
| 2 | C3-C4-C5-C6 123°; N9-C10-S11-C12 177°; C10-S11-C12-C13 -77°; C15-C16-C17-C18 -176° | 0.15 |
| 3 | C3-C4-C5-C6 119°; N9-C10-S11-C12 177°; C10-S11-C12-C13 -78°; C15-C16-C17-C18 -177° | 0.52 |
| 4 | C3-C4-C5-C6 0°; N9-C10-S11-C12 -5°; C10-S11-C12-C13 -113°; C15-C16-C17-C18 61° | 0.86 |
| 5 | C3-C4-C5-C6 177°; N9-C10-S11-C12 -5°; C10-S11-C12-C13 -76°; C15-C16-C17-C18 -178° | 1.15 |

Cc1cc(C(C)(C)C)nc(S[C@@H]2CCC[C@H]2C(C)C)n1

| conformer | shape | energy above the lowest (kcal/mol) |
| --- | --- | --- |
| 1 | C3-C4-C5-C6 123°; N9-C10-S11-C12 -3°; C10-S11-C12-C13 -75°; C15-C16-C17-C18 65° | 0.00 |
| 2 | C3-C4-C5-C6 3°; N9-C10-S11-C12 1°; C10-S11-C12-C13 -75°; C15-C16-C17-C18 53° | 0.20 |
| 3 | C3-C4-C5-C6 180°; N9-C10-S11-C12 178°; C10-S11-C12-C13 -74°; C15-C16-C17-C18 -178° | 0.68 |
| 4 | C3-C4-C5-C6 -2°; N9-C10-S11-C12 178°; C10-S11-C12-C13 -75°; C15-C16-C17-C18 64° | 0.80 |
| 5 | C3-C4-C5-C6 121°; N9-C10-S11-C12 179°; C10-S11-C12-C13 -80°; C15-C16-C17-C18 68° | 0.85 |

CC(C)c1c(CO)cccc1C(N)=O

| conformer | shape | energy above the lowest (kcal/mol) |
| --- | --- | --- |
| 1 | C1-C2-C4-C5 96°; C4-C5-C6-O7 73°; C5-C6-O7-H24 51°; C10-C11-C12-N13 59°; C11-C12-N13-H28 15° | 0.00 |
| 2 | C1-C2-C4-C5 96°; C4-C5-C6-O7 -175°; C5-C6-O7-H24 179°; C10-C11-C12-N13 58°; C11-C12-N13-H28 13° | 0.86 |
| 3 | C1-C2-C4-C5 97°; C4-C5-C6-O7 77°; C5-C6-O7-H24 -179°; C10-C11-C12-N13 59°; C11-C12-N13-H28 15° | 0.98 |
| 4 | C1-C2-C4-C5 -79°; C4-C5-C6-O7 156°; C5-C6-O7-H24 -63°; C10-C11-C12-N13 -53°; C11-C12-N13-H28 -12° | 1.18 |
| 5 | C1-C2-C4-C5 40°; C4-C5-C6-O7 61°; C5-C6-O7-H24 55°; C10-C11-C12-N13 -65°; C11-C12-N13-H28 -179° | 1.77 |

CC(=O)O[C@@H](C[S@@](C)=O)c1ccncc1

| conformer | shape | energy above the lowest (kcal/mol) |
| --- | --- | --- |
| 1 | C1-C2-O4-C5 -179°; C2-O4-C5-C6 162°; O4-C5-C6-S7 -63°; C5-C6-S7-C8 -168°; O4-C5-C10-C11 -41° | 0.00 |
| 2 | C1-C2-O4-C5 -170°; C2-O4-C5-C6 71°; O4-C5-C6-S7 45°; C5-C6-S7-C8 169°; O4-C5-C10-C11 159° | 0.18 |
| 3 | C1-C2-O4-C5 177°; C2-O4-C5-C6 160°; O4-C5-C6-S7 -167°; C5-C6-S7-C8 -88°; O4-C5-C10-C11 133° | 1.34 |
| 4 | C1-C2-O4-C5 177°; C2-O4-C5-C6 81°; O4-C5-C6-S7 -170°; C5-C6-S7-C8 -91°; O4-C5-C10-C11 135° | 1.58 |
| 5 | C1-C2-O4-C5 -178°; C2-O4-C5-C6 81°; O4-C5-C6-S7 -164°; C5-C6-S7-C8 82°; O4-C5-C10-C11 135° | 2.20 |

O=C(O)[C@@H](NOc1ccccc1)B(O)O

| conformer | shape | energy above the lowest (kcal/mol) |
| --- | --- | --- |
| 1 | O1-C2-O3-H16 -1°; O1-C2-C4-N5 172°; C2-C4-N5-O6 -67°; C4-N5-O6-C7 -97°; N5-O6-C7-C8 178°; hydrogen bond O15-H···O1 2.12 Å | 0.00 |
| 2 | O1-C2-O3-H16 2°; O1-C2-C4-N5 -161°; C2-C4-N5-O6 73°; C4-N5-O6-C7 -135°; N5-O6-C7-C8 -1°; hydrogen bond O15-H···O1 1.91 Å | 0.04 |
| 3 | O1-C2-O3-H16 -1°; O1-C2-C4-N5 140°; C2-C4-N5-O6 -60°; C4-N5-O6-C7 -97°; N5-O6-C7-C8 177° | 1.25 |